Reaction energies (computed, gas phase, 298.15 K, from a machine-learned potential, ±3 kJ/mol):

reaction: type; ΔH (kJ/mol); ΔG (kJ/mol); log10 K
C=CCOC(=O)NCC=O + O (water) → C=CCO (allyl alcohol) + O=CCNC(=O)O: hydrolysis of the C(=O)-O bond; 13.9; 7.9; -1.4
C=CCOC(=O)NCC=O + O (water) → O=CCNC(=O)OCCCO: addition of water to the C=C bond; -46.8; 7.4; -1.3
C=CCOC(=O)NCC=O + BrBr (bromine) → O=CCNC(=O)OCC(Br)CBr: addition of bromine to the C=C bond; -121.6; -71.3; 12.5
C=CCOC(=O)NCC=O + Br (hydrogen bromide) → CC(Br)COC(=O)NCC=O: addition of hydrogen bromide to the C=C bond; -84.9; -38.3; 6.7